Calculated vibrations (gas phase, harmonic):

OCC/N=C\C=C/[C@@H]1CO1, C7H11NO2:

Harmonic vibrations (cm^-1): 23, 48, 62, 93, 160, 190, 240, 275, 339, 414, 472, 494, 547, 564, 712, 777, 841, 852, 859, 916, 944, 951, 1008, 1020, 1059, 1095, 1106, 1112, 1159, 1165, 1188, 1231, 1268, 1271, 1284, 1356, 1381, 1389, 1418, 1441, 1464, 1472, 1516, 1527, 1659, 1696, 3012, 3013, 3070, 3106, 3111, 3129, 3163, 3176, 3198, 3209, 3784
Zero-point energy: 460.7 kJ/mol
Entropy at 298.15 K (vibrations below 60 cm^-1 counted as 60): 430.5 J/(mol K)
Rotational constants (GHz): 6.070, 0.393, 0.384

OCC/N=C\C=C\[C@@H]1CO1, C7H11NO2:

Harmonic vibrations (cm^-1): 25, 53, 80, 116, 157, 171, 205, 263, 387, 401, 420, 482, 518, 530, 685, 817, 849, 857, 871, 910, 953, 959, 1000, 1029, 1096, 1103, 1111, 1125, 1161, 1169, 1205, 1232, 1259, 1268, 1276, 1326, 1376, 1392, 1396, 1438, 1441, 1467, 1514, 1528, 1672, 1703, 3011, 3018, 3066, 3104, 3107, 3111, 3144, 3156, 3182, 3209, 3788
Zero-point energy: 459.9 kJ/mol
Entropy at 298.15 K (vibrations below 60 cm^-1 counted as 60): 430.2 J/(mol K)
Rotational constants (GHz): 5.967, 0.372, 0.367

CS(=O)(=O)[C@@H]1C[C@@H](Cc2ccccc2)CO1, C12H16O3S:

Harmonic vibrations (cm^-1): 28, 33, 46, 71, 100, 120, 154, 186, 228, 236, 268, 321, 347, 359, 381, 399, 412, 501, 507, 528, 595, 629, 682, 709, 714, 750, 759, 790, 838, 860, 862, 922, 930, 932, 959, 962, 974, 984, 989, 1006, 1008, 1019, 1050, 1084, 1093, 1116, 1126, 1171, 1181, 1188, 1199, 1228, 1234, 1244, 1275, 1290, 1318, 1332, 1345, 1347, 1355, 1362, 1369, 1391, 1393, 1458, 1466, 1486, 1492, 1496, 1525, 1533, 1632, 1654, 3034, 3057, 3064, 3072, 3078, 3081, 3090, 3134, 3137, 3166, 3168, 3169, 3184, 3186, 3195, 3208
Zero-point energy: 697.1 kJ/mol
Entropy at 298.15 K (vibrations below 60 cm^-1 counted as 60): 515.2 J/(mol K)
Rotational constants (GHz): 1.562, 0.201, 0.193